A distorted molecule: calculated positions (Å) and forces (eV/Å, ±0.009); atoms in the order of the SMILES, hydrogens last

**CC(C)COC(=O)OCc1ccco1**

Energy above the relaxed shape: 0.36 eV

atom x y z Fx Fy Fz
C1 -2.34 -1.04 -1.32 -0.01 -0.02 -0.03
C2 -1.13 -1.87 -0.89 0.02 -0.15 -0.08
C3 -1.11 -3.22 -1.59 0.01 0.04 -0.03
C4 -1.13 -2.10 0.61 -0.91 -1.02 -0.52
O5 -1.21 -0.91 1.33 4.02 2.72 1.13
C6 0.12 -0.33 1.47 -1.92 -0.50 -0.09
O7 1.15 -0.81 1.08 -0.96 0.01 0.15
O8 0.00 0.82 2.14 -0.44 -0.60 -0.27
C9 1.23 1.55 2.28 0.12 0.07 -0.02
C10 1.56 2.32 1.05 -0.03 0.00 0.03
C11 2.33 2.04 -0.03 0.01 -0.01 -0.01
C12 2.21 3.17 -0.90 0.01 -0.02 -0.02
C13 1.38 4.04 -0.27 -0.01 0.03 0.00
O14 0.97 3.54 0.92 0.00 -0.02 0.01
H15 -2.38 -0.09 -0.79 0.00 0.00 0.00
H16 -3.26 -1.58 -1.12 0.02 0.01 0.01
H17 -2.30 -0.84 -2.39 0.00 0.00 0.01
H18 -0.22 -1.33 -1.14 0.00 0.02 -0.02
H19 -1.09 -3.09 -2.67 0.01 -0.01 -0.03
H20 -1.99 -3.80 -1.34 0.00 0.01 0.01
H21 -0.23 -3.80 -1.31 0.00 -0.01 0.00
H22 -2.07 -2.56 0.93 -0.01 -0.57 -0.32
H23 -0.29 -2.72 0.91 0.06 0.06 0.08
H24 2.03 0.86 2.52 -0.01 0.01 0.01
H25 1.05 2.23 3.11 -0.01 -0.02 -0.01
H26 2.89 1.14 -0.19 0.01 0.00 -0.01
H27 2.68 3.32 -1.86 0.00 0.00 0.01
H28 1.01 5.01 -0.52 0.01 -0.01 0.00